Bond dissociation enthalpies, computed (gas phase, 298.15 K, some bonds left out, ±2 kJ/mol)

**COc1ccc(S)cc1**

bond: radicals formed; bond dissociation enthalpy (kJ/mol)
C-O: methyl radical, [CH3] + [O]c1ccc(S)cc1; 258
C-O: methoxy radical, C[O] + Sc1cc[c]cc1; 427
C-S: COc1cc[c]cc1 + sulfanyl radical, [SH]; 369
C-H: [CH2]Oc1ccc(S)cc1 + hydrogen atom, [H]; 409
C-H: COc1[c]cc(S)cc1 + hydrogen atom, [H]; 471
C-H: COc1c[c]c(S)cc1 + hydrogen atom, [H]; 472
S-H: COc1ccc([S])cc1 + hydrogen atom, [H]; 325

**COc1ccc([N+](=O)[O-])cc1**

C-O: methyl radical, [CH3] + [O]c1ccc([N+](=O)[O-])cc1; 286
C-O: methoxy radical, C[O] + O=[N+]([O-])c1cc[c]cc1; 433
C-H: [CH2]Oc1ccc([N+](=O)[O-])cc1 + hydrogen atom, [H]; 412
C-H: COc1[c]cc([N+](=O)[O-])cc1 + hydrogen atom, [H]; 474
C-H: COc1c[c]c([N+](=O)[O-])cc1 + hydrogen atom, [H]; 482
C-N: COc1cc[c]cc1 + O=[N+][O-]; 317

**COc1ccc([Si](C)(C)C)cc1**

C-O: methyl radical, [CH3] + C[Si](C)(C)c1ccc([O])cc1; 272
C-O: methoxy radical, C[O] + C[Si](C)(C)c1cc[c]cc1; 426
C-Si: COc1cc[c]cc1 + C[Si](C)C; 436
C-Si: COc1ccc([Si](C)C)cc1 + methyl radical, [CH3]; 391
C-H: [CH2]Oc1ccc([Si](C)(C)C)cc1 + hydrogen atom, [H]; 408
C-H: COc1[c]cc([Si](C)(C)C)cc1 + hydrogen atom, [H]; 469
C-H: COc1c[c]c([Si](C)(C)C)cc1 + hydrogen atom, [H]; 462
C-H: [CH2][Si](C)(C)c1ccc(OC)cc1 + hydrogen atom, [H]; 424

**CP(C)c1ccc(-c2cccs2)cc1**

C-P: methyl radical, [CH3] + C[P]c1ccc(-c2cccs2)cc1; 291
C-P: C[P]C + [c]1ccc(-c2cccs2)cc1; 359
C-C: CP(C)c1cc[c]cc1 + [c]1cccs1; 517
C-H: [CH2]P(C)c1ccc(-c2cccs2)cc1 + hydrogen atom, [H]; 406
C-H: CP(C)c1[c]cc(-c2cccs2)cc1 + hydrogen atom, [H]; 466
C-H: CP(C)c1c[c]c(-c2cccs2)cc1 + hydrogen atom, [H]; 469
C-H: CP(C)c1ccc(-c2[c]ccs2)cc1 + hydrogen atom, [H]; 481
C-H: CP(C)c1ccc(-c2c[c]cs2)cc1 + hydrogen atom, [H]; 483
C-H: CP(C)c1ccc(-c2cc[c]s2)cc1 + hydrogen atom, [H]; 492

**CP(C)c1ccc(C#N)cc1**

C-P: methyl radical, [CH3] + C[P]c1ccc(C#N)cc1; 292
C-P: C[P]C + N#Cc1cc[c]cc1; 357
C-C: CP(C)c1cc[c]cc1 + [C]#N; 558
C-H: [CH2]P(C)c1ccc(C#N)cc1 + hydrogen atom, [H]; 406
C-H: CP(C)c1[c]cc(C#N)cc1 + hydrogen atom, [H]; 468
C-H: CP(C)c1c[c]c(C#N)cc1 + hydrogen atom, [H]; 476

**CS(=O)(=O)c1ccc(-c2ccncc2)cc1**

C-S: methyl radical, [CH3] + O=[S](=O)c1ccc(-c2ccncc2)cc1; 300
C-S: C[S](=O)=O + [c]1ccc(-c2ccncc2)cc1; 347
C-C: CS(=O)(=O)c1cc[c]cc1 + [c]1ccncc1; 492
C-H: [CH2]S(=O)(=O)c1ccc(-c2ccncc2)cc1 + hydrogen atom, [H]; 436
C-H: CS(=O)(=O)c1[c]cc(-c2ccncc2)cc1 + hydrogen atom, [H]; 479
C-H: CS(=O)(=O)c1c[c]c(-c2ccncc2)cc1 + hydrogen atom, [H]; 473
C-H: CS(=O)(=O)c1ccc(-c2[c]cncc2)cc1 + hydrogen atom, [H]; 473
C-H: CS(=O)(=O)c1ccc(-c2c[c]ncc2)cc1 + hydrogen atom, [H]; 450

**CS(=O)(=O)c1ccc(C(=O)OO)cc1**

C-S: methyl radical, [CH3] + O=C(OO)c1ccc([S](=O)=O)cc1; 302
C-S: C[S](=O)=O + O=C(OO)c1cc[c]cc1; 340
C-O: CS(=O)(=O)c1ccc([C]=O)cc1 + [O]O; 344
O-O: CS(=O)(=O)c1ccc(C([O])=O)cc1 + hydroxyl radical, [OH]; 191
C-H: [CH2]S(=O)(=O)c1ccc(C(=O)OO)cc1 + hydrogen atom, [H]; 437
C-H: CS(=O)(=O)c1[c]cc(C(=O)OO)cc1 + hydrogen atom, [H]; 481
C-H: CS(=O)(=O)c1c[c]c(C(=O)OO)cc1 + hydrogen atom, [H]; 483
O-H: CS(=O)(=O)c1ccc(C(=O)O[O])cc1 + hydrogen atom, [H]; 409

**CS(=O)(=O)c1ccc(C(N)=O)cc1**

C-S: methyl radical, [CH3] + NC(=O)c1ccc([S](=O)=O)cc1; 301
C-S: C[S](=O)=O + NC(=O)c1cc[c]cc1; 345
C-C: CS(=O)(=O)c1cc[c]cc1 + N[C]=O; 418
C-N: CS(=O)(=O)c1ccc([C]=O)cc1 + amino radical, [NH2]; 414
C-H: [CH2]S(=O)(=O)c1ccc(C(N)=O)cc1 + hydrogen atom, [H]; 437
C-H: CS(=O)(=O)c1[c]cc(C(N)=O)cc1 + hydrogen atom, [H]; 479
C-H: CS(=O)(=O)c1c[c]c(C(N)=O)cc1 + hydrogen atom, [H]; 466
N-H: CS(=O)(=O)c1ccc(C([NH])=O)cc1 + hydrogen atom, [H]; 464